# Deprotonation enthalpies (calculated, isolated molecules, 298.15 K, ±0.03 eV)

## CC(=O)Oc1ccc2c(CN)c[nH]c2c1

ion formed: atom, deprotonation enthalpy (eV)
CC(=O)Oc1ccc2c(CN)c[n-]c2c1: N, 14.801
[CH2-]C(=O)Oc1ccc2c(CN)c[nH]c2c1: C, 15.679
CC(=O)Oc1ccc2c(C[NH-])c[nH]c2c1: N, 16.955

## CC(=O)Oc1ccc2c(CO)c[nH]c2c1

CC(=O)Oc1ccc2c(CO)c[n-]c2c1: N, 14.702
[CH2-]C(=O)Oc1ccc2c(CO)c[nH]c2c1: C, 15.656
CC(=O)Oc1ccc2c(C[O-])c[nH]c2c1: O, 16.059

## CC(=O)Oc1ccc2c(F)c[nH]c2c1

CC(=O)Oc1ccc2c(F)c[n-]c2c1: N, 14.729
[CH2-]C(=O)Oc1ccc2c(F)c[nH]c2c1: C, 15.627

## CC(=O)Oc1ccc2c(N(C)C)c[nH]c2c1

CC(=O)Oc1ccc2c(N(C)C)c[n-]c2c1: N, 14.947
[CH2-]C(=O)Oc1ccc2c(N(C)C)c[nH]c2c1: C, 15.741

## CC(=O)Oc1ccc2c(N)c[nH]c2c1

CC(=O)Oc1ccc2c(N)c[n-]c2c1: N, 14.970
[CH2-]C(=O)Oc1ccc2c(N)c[nH]c2c1: C, 15.764
CC(=O)Oc1ccc2c([NH-])c[nH]c2c1: N, 15.983

## CC(=O)Oc1ccc2c(O)c[nH]c2c1

CC(=O)Oc1ccc2c(O)c[n-]c2c1: N, 14.883
CC(=O)Oc1ccc2c([O-])c[nH]c2c1: O, 15.104
[CH2-]C(=O)Oc1ccc2c(O)c[nH]c2c1: C, 15.674

## CC(=O)Oc1ccc2c(OC(C)=O)c[nH]c2c1

CC(=O)Oc1ccc2c(OC(C)=O)c[n-]c2c1: N, 14.752
[CH2-]C(=O)Oc1ccc2c(OC(C)=O)c[nH]c2c1: C, 15.659
[CH2-]C(=O)Oc1c[nH]c2cc(OC(C)=O)ccc12: C, 15.701

## CC(=O)Oc1ccc2c(S)c[nH]c2c1

CC(=O)Oc1ccc2c(S)c[n-]c2c1: N, 14.619
CC(=O)Oc1ccc2c([S-])c[nH]c2c1: S, 14.757
[CH2-]C(=O)Oc1ccc2c(S)c[nH]c2c1: C, 15.630